A relaxed molecule, computed positions (pm). Atoms in the order of the SMILES, hydrogens last

# C=CCC(O)(O)C1CCC1

atom x y z
C1 -53.0 341.5 109.4
C2 -119.8 250.8 38.1
C3 -53.8 146.5 -46.5
C4 -62.9 8.1 17.6
O5 -3.5 7.3 144.9
O6 -201.1 -21.2 27.9
C7 6.9 -97.2 -65.9
C8 160.9 -95.9 -76.8
C9 157.6 -250.2 -72.1
C10 16.3 -241.1 -10.1
H11 55.1 346.7 106.2
H12 -104.5 413.5 171.3
H13 -228.0 247.6 43.4
H14 51.6 170.2 -60.4
H15 -101.5 141.1 -144.5
H16 -34.6 85.8 191.3
H17 -208.2 -106.2 72.2
H18 -39.2 -97.6 -164.7
H19 204.8 -54.5 13.7
H20 205.3 -48.5 -164.1
H21 234.7 -300.8 -14.6
H22 153.9 -292.9 -172.2
H23 -58.3 -313.1 -42.9
H24 21.3 -239.8 98.7